Bonds broken and formed, computed (gas phase, 298.15 K, bond dissociation enthalpies in kJ/mol, ±2 kJ/mol)

C#CCC(CC=O)C(C)=O + CCl -> C#CCC(C)C(C)=O + O=CCCl; broken C-C in C#CCC(CC=O)C(C)=O 320.5, C-Cl in CCl 349.7; formed C-C in C#CCC(C)C(C)=O 343.3, C-Cl in O=CCCl 312.3; ΔH 670.2 - 655.6 = 14.6 kJ/mol